Distorted molecules, computed positions (Å) and forces (kJ/mol/Å, ±0.9). Atoms in the order of the SMILES, hydrogens last

**CSNC(=S)Nc1ccc(F)cc1**

Energy above the relaxed shape: 852.2 kJ/mol

atom x y z Fx Fy Fz
C1 2.577 -0.367 -2.856 -856.0 871.0 57.0
S2 3.281 0.656 -1.446 -234.1 -28.1 -88.5
N3 1.750 1.819 -1.365 1253.9 -364.5 -360.7
C4 0.758 1.494 -0.885 -1513.3 -53.4 937.6
S5 -0.520 2.798 -0.701 113.1 -91.4 -109.7
N6 0.604 0.503 0.066 -280.4 93.2 0.4
C7 -0.628 -0.251 0.847 -75.8 1160.8 -1481.8
C8 -0.254 -0.856 1.792 738.6 -735.9 1035.6
C9 -1.168 -1.479 2.604 -477.9 8.2 201.3
C10 -2.560 -1.202 2.345 322.3 36.7 -213.6
F11 -3.500 -1.720 3.184 57.9 84.7 -131.8
C12 -2.823 -0.391 1.057 -275.1 -315.7 482.8
C13 -1.883 0.174 0.319 152.5 -284.6 315.8
H14 2.557 0.395 -3.849 -39.9 -210.3 268.1
H15 3.091 -1.066 -3.087 706.9 -814.1 -241.1
H16 1.457 -1.022 -2.715 280.8 258.2 4.5
H17 2.014 2.575 -1.786 92.0 535.6 -282.5
H18 1.262 -0.112 -0.158 342.3 -378.2 -21.0
H19 0.912 -0.986 2.037 -273.5 43.0 -58.4
H20 -0.974 -1.903 3.585 41.4 -26.3 -39.4
H21 -3.860 -0.343 0.881 -108.7 55.7 -49.2
H22 -2.202 0.828 -0.388 33.0 155.5 -225.1

Bond to hydrogen, length, relaxed length, force on H away from its neighbour:
C1–H14 1.252 1.086 -340.0
C1–H15 0.898 1.089 1100.5
C1–H16 1.305 1.087 -370.1
N3–H17 0.905 1.008 605.9
N6–H18 0.928 1.012 498.4
C8–H19 1.199 1.083 -282.7
C9–H20 1.086 1.080 -17.9
C12–H21 1.053 1.081 117.8
C13–H22 1.015 1.078 246.7

**NC(=O)N[C@@H](B(O)O)C(=O)O**

Energy above the relaxed shape: 794.2 kJ/mol

atom x y z Fx Fy Fz
N1 2.552 0.828 1.347 728.8 1003.8 -190.3
C2 1.531 0.103 1.204 -308.8 864.9 -707.5
O3 1.177 -0.691 1.849 -328.0 -1332.4 985.8
N4 0.514 0.618 0.382 214.0 227.2 -163.9
C5 -0.612 -0.057 0.032 -21.1 -579.9 191.0
B6 -1.572 0.535 -0.910 -552.3 -81.2 -82.4
O7 -2.890 -0.205 -1.290 332.6 2030.2 -720.1
O8 -1.380 1.827 -1.123 -170.8 183.4 -167.7
C9 -0.417 -1.574 -0.423 -78.8 365.9 142.5
O10 -1.012 -2.547 -0.380 -864.7 -507.1 189.4
O11 0.680 -1.783 -0.866 1147.8 158.3 -456.8
H12 2.633 2.098 0.936 -107.8 -506.0 70.7
H13 3.206 1.046 2.086 -66.6 -181.0 54.7
H14 0.771 1.180 -0.362 107.4 154.2 -129.0
H15 -1.054 -0.360 0.963 -131.0 29.6 59.4
H16 -2.865 -0.906 -0.977 51.1 -1817.4 792.5
H17 -2.158 2.288 -1.543 127.9 -78.6 48.2
H18 0.852 -2.663 -1.261 -80.1 66.2 83.5

Bond to hydrogen, length, relaxed length, force on H away from its neighbour:
N1–H12 1.337 1.004 -508.8
N1–H13 1.011 1.005 -42.1
N4–H14 0.967 1.004 217.4
C5–H15 1.074 1.094 97.0
O7–H16 0.768 0.966 1983.2
O8–H17 0.997 0.960 -156.4
O11–H18 0.980 0.966 -107.2

**COC/N=C/C=C/CC(C)=O**

Energy above the relaxed shape: 347.3 kJ/mol

atom x y z Fx Fy Fz
C1 1.575 1.271 -4.297 2.6 0.8 1.5
O2 1.258 0.835 -2.994 -0.8 -2.1 0.1
C3 0.992 -0.547 -2.971 0.5 2.8 -3.0
N4 0.655 -1.047 -1.673 0.5 -2.5 -0.3
C5 0.630 -0.237 -0.690 -0.3 8.4 -1.3
C6 0.294 -0.718 0.643 -2.5 -4.7 -1.0
C7 0.253 0.094 1.705 35.7 -4.5 -53.0
C8 -0.103 -0.345 3.092 253.8 -283.8 -144.9
C9 -1.408 0.008 3.325 83.4 1282.7 793.7
C10 -2.675 -0.366 3.075 -327.1 -306.8 -197.0
O11 -1.407 1.351 4.142 0.8 -585.4 -356.6
H12 2.469 0.766 -4.675 -0.9 0.6 0.1
H13 0.748 1.084 -4.988 -0.9 0.0 -0.2
H14 1.763 2.339 -4.244 -0.4 -1.7 -0.3
H15 0.156 -0.776 -3.644 0.2 -0.7 1.1
H16 1.869 -1.102 -3.325 -1.1 0.0 1.2
H17 0.855 0.824 -0.803 -0.6 -2.4 0.4
H18 0.085 -1.777 0.736 1.1 -0.9 -0.2
H19 0.469 1.150 1.576 -6.5 -1.1 11.5
H20 0.664 -0.035 3.800 -65.1 25.2 18.8
H21 -0.207 -1.431 3.119 100.7 -63.2 -31.2
H22 -3.534 0.260 3.292 64.7 38.9 23.3
H23 -2.770 -1.315 3.603 -57.5 -47.2 -19.4
H24 -2.628 -0.592 2.010 -80.5 -52.5 -43.3

Bond to hydrogen, length, relaxed length, force on H away from its neighbour:
C1–H12 1.094 1.094 -1.0
C1–H13 1.094 1.094 0.8
C1–H14 1.086 1.086 -1.8
C3–H15 1.097 1.097 -0.7
C3–H16 1.097 1.097 -1.3
C5–H17 1.090 1.090 -2.5
C6–H18 1.083 1.083 0.7
C7–H19 1.086 1.086 -3.7
C8–H20 1.089 1.089 -26.5
C8–H21 1.091 1.091 52.5
C10–H22 1.085 1.085 -24.1
C10–H23 1.090 1.090 36.7
C10–H24 1.090 1.090 49.7

**CC(C)c1cc(-c2ccc(Cl)cc2)no1**

Energy above the relaxed shape: 57.7 kJ/mol

atom x y z Fx Fy Fz
C1 -0.190 1.055 3.824 92.8 69.2 -41.9
C2 0.996 0.670 2.861 -591.0 -733.2 180.0
C3 1.721 -0.560 3.528 48.5 110.2 -37.1
C4 0.351 0.141 1.577 85.0 100.7 6.7
C5 0.520 0.571 0.302 -12.7 -14.6 -11.4
C6 -0.321 -0.283 -0.469 -0.4 0.7 -3.4
C7 -0.540 -0.287 -1.920 -2.8 -3.4 0.9
C8 0.112 0.637 -2.735 2.3 0.6 2.6
C9 -0.085 0.638 -4.110 -2.1 -0.7 -3.8
C10 -0.945 -0.296 -4.669 0.4 0.8 0.9
Cl11 -1.197 -0.304 -6.381 0.0 0.0 0.4
C12 -1.608 -1.226 -3.876 2.2 1.7 1.4
C13 -1.402 -1.219 -2.505 2.0 3.0 -1.4
N14 -0.941 -1.152 0.297 5.3 7.2 -7.4
O15 -0.517 -0.886 1.595 18.2 13.3 46.0
H16 -0.875 0.240 4.054 28.2 -14.3 -26.6
H17 0.243 1.411 4.758 -10.8 4.7 7.6
H18 -0.762 1.866 3.376 -9.5 4.6 10.0
H19 1.587 1.403 2.669 358.9 446.0 -117.6
H20 2.517 -0.902 2.868 6.6 -9.5 8.1
H21 2.168 -0.218 4.460 6.8 -10.7 5.1
H22 1.074 -1.408 3.748 -24.3 27.7 -17.7
H23 1.152 1.374 -0.030 -0.3 0.1 -0.1
H24 0.782 1.365 -2.301 -1.0 -0.8 -0.8
H25 0.420 1.352 -4.743 -0.1 -0.2 0.1
H26 -2.273 -1.944 -4.331 -1.4 -1.3 -1.4
H27 -1.909 -1.935 -1.876 -1.0 -1.5 1.1

Bond to hydrogen, length, relaxed length, force on H away from its neighbour:
C1–H16 1.089 1.089 -12.7
C1–H17 1.089 1.089 3.8
C1–H18 1.089 1.089 4.3
C2–H19 0.961 1.091 584.4
C3–H20 1.089 1.089 2.9
C3–H21 1.089 1.089 3.8
C3–H22 1.089 1.089 -10.7
C5–H23 1.074 1.074 -0.1
C8–H24 1.080 1.080 -1.5
C9–H25 1.080 1.080 -0.2
C12–H26 1.079 1.079 2.3
C13–H27 1.080 1.080 2.1

**O=[N+]([O-])c1ccc(-c2cc(Br)on2)cc1**

Energy above the relaxed shape: 562.0 kJ/mol

atom x y z Fx Fy Fz
O1 -1.810 1.832 3.708 -12.6 116.0 -27.2
N2 -1.442 0.714 3.472 -114.1 -276.6 481.2
O3 -1.497 -0.215 4.425 49.7 215.5 -319.9
C4 -0.986 0.353 2.208 170.3 -694.4 68.6
C5 -0.821 1.229 1.250 -354.6 848.8 286.7
C6 -0.323 1.045 0.083 197.9 32.8 -612.2
C7 0.151 -0.213 -0.258 18.5 369.6 -493.6
C8 0.679 -0.472 -1.673 -98.6 -872.9 1090.5
C9 0.854 0.236 -2.664 -83.9 1313.2 -799.7
C10 1.369 -0.363 -3.695 286.5 -614.4 -115.2
Br11 2.053 -0.169 -5.437 -59.4 39.4 97.1
O12 1.650 -1.711 -3.211 -130.5 147.9 70.0
N13 1.107 -1.778 -1.791 58.9 262.7 -335.8
C14 0.063 -1.161 0.606 83.0 -774.4 637.2
C15 -0.511 -1.064 1.967 -53.2 1152.5 -1089.4
H16 -1.235 2.408 1.490 116.7 -340.0 -47.2
H17 -0.270 1.855 -0.706 -11.6 -89.7 124.3
H18 0.623 1.439 -2.891 33.6 -320.7 123.5
H19 0.644 -2.182 0.412 -159.0 212.3 18.5
H20 -0.460 -1.586 2.692 62.3 -727.6 842.6

Bond to hydrogen, length, relaxed length, force on H away from its neighbour:
C5–H16 1.272 1.078 -361.9
C6–H17 1.132 1.081 -151.4
C9–H18 1.246 1.073 -338.4
C14–H19 1.191 1.080 -262.7
C15–H20 0.895 1.078 1110.7

**COC/C=N/C(=O)CCCO**

Energy above the relaxed shape: 412.1 kJ/mol

atom x y z Fx Fy Fz
C1 0.054 -4.111 0.326 -65.9 149.4 -407.5
O2 1.263 -3.374 0.409 -14.7 -80.0 58.8
C3 1.362 -2.242 -0.445 391.0 -527.8 -356.6
C4 0.538 -1.170 -0.106 422.6 -363.2 661.6
N5 -0.112 -0.581 -0.852 -386.2 634.7 -831.8
C6 -0.787 0.575 -0.591 -651.6 -732.3 546.7
O7 -1.852 0.230 0.176 356.2 302.2 -297.6
C8 -0.478 1.785 -1.173 103.9 410.0 289.5
C9 -0.872 2.931 -0.098 -42.4 190.2 -551.8
C10 -0.024 3.026 1.018 786.9 -144.6 72.1
O11 0.229 1.745 1.729 -14.1 176.2 -106.7
H12 -0.764 -3.421 0.414 -71.8 9.6 102.1
H13 -0.194 -4.466 -0.761 103.1 37.9 121.9
H14 0.005 -4.993 0.881 33.9 -75.0 144.2
H15 2.548 -2.093 -0.342 -259.3 57.6 -44.9
H16 1.149 -2.622 -1.595 52.3 105.2 244.5
H17 0.546 -1.018 0.929 3.7 98.6 192.2
H18 0.594 1.874 -1.260 29.3 -1.8 -67.5
H19 -1.017 1.901 -2.046 -78.7 41.8 -186.8
H20 -0.890 3.946 -0.751 38.5 -193.4 160.8
H21 -1.843 2.891 0.243 -235.0 -78.6 27.2
H22 1.155 3.327 0.700 -277.6 -86.6 31.1
H23 -0.139 3.778 1.707 -132.6 163.1 155.9
H24 -0.656 1.448 1.856 -91.7 -93.1 43.0

Bond to hydrogen, length, relaxed length, force on H away from its neighbour:
C1–H12 1.074 1.094 69.2
C1–H13 1.170 1.094 -146.6
C1–H14 1.043 1.086 138.5
C3–H15 1.200 1.090 -253.0
C3–H16 1.230 1.094 -270.2
C4–H17 1.046 1.092 204.5
C8–H18 1.079 1.090 34.4
C8–H19 1.033 1.093 203.7
C9–H20 1.207 1.091 -250.2
C9–H21 1.030 1.091 233.6
C10–H22 1.258 1.090 -288.8
C10–H23 1.026 1.093 239.0
O11–H24 0.942 0.960 121.3